## Bond dissociation enthalpies, calculated (gas phase, 298.15 K, machine-learned potential, ±0.5 kcal/mol)

### CP(C)C=CC(=O)OCF

| bond | radicals formed | bond dissociation enthalpy (kcal/mol) |
| --- | --- | --- |
| C-F | [CH2]OC(=O)C=CP(C)C + fluorine atom ([F]) | 114.0 |
| C-H | CP(C)C=[C]C(=O)OCF + hydrogen atom ([H]) | 108.8 |
| C-C | [CH]=CP(C)C + O=[C]OCF | 104.4 |
| C-H | CP(C)[C]=CC(=O)OCF + hydrogen atom ([H]) | 103.8 |
| C-H | CP(C)C=CC(=O)O[CH]F + hydrogen atom ([H]) | 100.7 |
| C-H | [CH2]P(C)C=CC(=O)OCF + hydrogen atom ([H]) | 98.9 |
| C-O | CP(C)C=C[C]=O + [O]CF | 93.8 |
| C-O | CP(C)C=CC([O])=O + [CH2]F | 93.4 |
| C-P | C[P]C + [CH]=CC(=O)OCF | 86.2 |
| C-P | methyl radical ([CH3]) + C[P]C=CC(=O)OCF | 69.4 |

### CC(Cc1ccc(F)cc1)OC(=O)C[SiH3]

| bond | radicals formed | bond dissociation enthalpy (kcal/mol) |
| --- | --- | --- |
| C-F | CC(Cc1cc[c]cc1)OC(=O)C[SiH3] + fluorine atom ([F]) | 126.6 |
| C-H | CC(Cc1c[c]c(F)cc1)OC(=O)C[SiH3] + hydrogen atom ([H]) | 115.1 |
| C-H | CC(Cc1[c]cc(F)cc1)OC(=O)C[SiH3] + hydrogen atom ([H]) | 112.5 |
| C-C | [CH2]C(C)OC(=O)C[SiH3] + Fc1cc[c]cc1 | 105.5 |
| C-H | [CH2]C(Cc1ccc(F)cc1)OC(=O)C[SiH3] + hydrogen atom ([H]) | 103.2 |
| C-O | CC([O])Cc1ccc(F)cc1 + O=[C]C[SiH3] | 101.6 |
| C-H | C[C](Cc1ccc(F)cc1)OC(=O)C[SiH3] + hydrogen atom ([H]) | 98.6 |
| C-H | CC(Cc1ccc(F)cc1)OC(=O)[CH][SiH3] + hydrogen atom ([H]) | 96.6 |
| Si-H | CC(Cc1ccc(F)cc1)OC(=O)C[SiH2] + hydrogen atom ([H]) | 92.6 |
| C-C | CC(Cc1ccc(F)cc1)O[C]=O + [CH2][SiH3] | 92.5 |
| C-O | C[CH]Cc1ccc(F)cc1 + [O]C(=O)C[SiH3] | 91.8 |
| C-C | methyl radical ([CH3]) + O=C(C[SiH3])O[CH]Cc1ccc(F)cc1 | 90.8 |
| C-H | CC([CH]c1ccc(F)cc1)OC(=O)C[SiH3] + hydrogen atom ([H]) | 90.2 |
| C-Si | [CH2]C(=O)OC(C)Cc1ccc(F)cc1 + [SiH3] | 84.2 |
| C-C | C[CH]OC(=O)C[SiH3] + [CH2]c1ccc(F)cc1 | 78.3 |

### COCC(=O)CSC

| bond | radicals formed | bond dissociation enthalpy (kcal/mol) |
| --- | --- | --- |
| C-H | [CH2]OCC(=O)CSC + hydrogen atom ([H]) | 96.9 |
| C-H | [CH2]SCC(=O)COC + hydrogen atom ([H]) | 94.4 |
| C-H | CO[CH]C(=O)CSC + hydrogen atom ([H]) | 84.1 |
| C-H | COCC(=O)[CH]SC + hydrogen atom ([H]) | 83.6 |
| C-O | methyl radical ([CH3]) + CSCC(=O)C[O] | 83.2 |
| C-C | [CH2]OC + CSC[C]=O | 79.9 |
| C-O | methoxy radical (C[O]) + [CH2]C(=O)CSC | 78.2 |
| C-C | COC[C]=O + [CH2]SC | 76.7 |
| C-S | COCC(=O)C[S] + methyl radical ([CH3]) | 75.0 |
| C-S | [CH2]C(=O)COC + C[S] | 66.9 |

### N#CC(Br)CCC=O

| bond | radicals formed | bond dissociation enthalpy (kcal/mol) |
| --- | --- | --- |
| C-C | [C]#N + O=CCC[CH]Br | 114.4 |
| C-H | N#CC(Br)[CH]CC=O + hydrogen atom ([H]) | 98.1 |
| C-H | N#CC(Br)C[CH]C=O + hydrogen atom ([H]) | 92.5 |
| C-H | N#C[C](Br)CCC=O + hydrogen atom ([H]) | 90.7 |
| C-H | N#CC(Br)CC[C]=O + hydrogen atom ([H]) | 90.5 |
| C-C | [CH2]CC(Br)C#N + formyl radical ([CH]=O) | 84.6 |
| C-C | [CH2]C(Br)C#N + [CH2]C=O | 83.0 |
| C-C | N#C[CH]Br + [CH2]CC=O | 82.9 |
| C-Br | N#C[CH]CCC=O + bromine atom ([Br]) | 59.0 |

### CC(C)(C)CC#N

| bond | radicals formed | bond dissociation enthalpy (kcal/mol) |
| --- | --- | --- |
| C-C | [CH2]C(C)(C)C + [C]#N | 123.0 |
| C-H | [CH2]C(C)(C)CC#N + hydrogen atom ([H]) | 102.8 |
| C-H | CC(C)(C)[CH]C#N + hydrogen atom ([H]) | 94.1 |
| C-C | methyl radical ([CH3]) + C[C](C)CC#N | 89.0 |
| C-C | tert-butyl radical (C[C](C)C) + [CH2]C#N | 82.1 |

### CN(C)C(C)(C)CC(N)=O

| bond | radicals formed | bond dissociation enthalpy (kcal/mol) |
| --- | --- | --- |
| N-H | CN(C)C(C)(C)CC([NH])=O + hydrogen atom ([H]) | 112.9 |
| C-H | [CH2]C(C)(CC(N)=O)N(C)C + hydrogen atom ([H]) | 102.4 |
| C-N | CN(C)C(C)(C)C[C]=O + amino radical ([NH2]) | 100.9 |
| C-H | CN(C)C(C)(C)[CH]C(N)=O + hydrogen atom ([H]) | 95.0 |
| C-H | [CH2]N(C)C(C)(C)CC(N)=O + hydrogen atom ([H]) | 92.7 |
| C-C | [CH2]C(C)(C)N(C)C + N[C]=O | 89.7 |
| C-C | C[C](CC(N)=O)N(C)C + methyl radical ([CH3]) | 80.6 |
| C-C | C[C](C)N(C)C + [CH2]C(N)=O | 79.5 |
| C-N | C[N]C + C[C](C)CC(N)=O | 77.0 |
| C-N | methyl radical ([CH3]) + C[N]C(C)(C)CC(N)=O | 76.2 |